## Calculated enthalpies of isomers (gas phase, 298.15 K, ±0.3 kcal/mol)

### C12H17NO2S3

isomer	ΔH relative to the lowest isomer listed (kcal/mol)
C#C[C@H]1SC[C@@]2(NC)CS[C@H](C(=O)OC)C[C@H]2S1	0.0
C#C[C@H]1SC[C@]2(NC)CS[C@@H](C(=O)OC)C[C@H]2S1	1.7
C#C[C@H]1SC[C@]2(NC)CS[C@H](C(=O)OC)C[C@@H]2S1	1.8
C#C[C@H]1SC[C@]2(NC)CS[C@@H](C(=O)OC)C[C@@H]2S1	4.8

### C8H13ClN6O

isomer	ΔH relative to the lowest isomer listed (kcal/mol)
CC[C@]1(Cl)CN[C@H](NC(=O)n2ncnn2)C1	0.0
CC[C@]1(Cl)CN[C@@H](NC(=O)n2ncnn2)C1	0.7

### C9H11F3

isomer	ΔH relative to the lowest isomer listed (kcal/mol)
C=CC/C(=C\C(F)(F)F)C1CC1	0.0
C=CC/C(=C/C(F)(F)F)C1CC1	1.7